## Dissociation curves (computed, isolated molecules, molecules kept rigid in the shapes that they have in contact, zero with the same shapes far apart, ±0.1 kcal/mol)

### CSCCBr and FC(F)F, Br···C

distance (Å): interaction energy (kcal/mol)
3.28: -2.1
3.48: -3.7
3.68: -4.0
3.88: -3.8
4.08: -3.4
4.38: -2.7
4.68: -2.1
5.18: -1.4
5.68: -0.9
6.68: -0.4
7.68: -0.2
9.68: 0.0

### Clc1cccs1 and FC(F)F, S···C

3.36: -1.7
3.56: -3.1
3.76: -3.4
3.96: -3.2
4.16: -2.9
4.46: -2.3
4.76: -1.7
5.26: -1.1
5.76: -0.7
6.76: -0.3
7.76: -0.2
9.76: 0.0

### OCC=S and Fc1ccccc1, S···C

3.51: -2.1
3.71: -3.7
3.91: -4.1
4.11: -3.9
4.31: -3.4
4.61: -2.7
4.91: -2.0
5.41: -1.3
5.91: -0.8
6.91: -0.3
7.91: -0.2
9.91: -0.1

### OC=O and O=C=O, O···C

2.44: -1.2
2.64: -4.1
2.84: -4.7
3.04: -4.4
3.24: -3.7
3.54: -2.7
3.84: -1.8
4.34: -1.0
4.84: -0.5
5.84: -0.2
6.84: -0.1
8.84: 0.0